Conformers, computed (gas phase, atoms numbered as in the SMILES, hydrogens last, from a machine-learned potential, ±0.4 kJ/mol)

**C#C[C@H](C(=O)c1cccc(C(C)(C)C)c1)C(C)C**

conformer	shape	ΔE (kJ/mol)
1	C2-C3-C4-O5 -103°; C3-C4-C6-C7 171°; C9-C10-C11-C12 -4°; C2-C3-C16-C17 -53°	0.00
2	C2-C3-C4-O5 120°; C3-C4-C6-C7 -169°; C9-C10-C11-C12 -1°; C2-C3-C16-C17 -62°	0.41
3	C2-C3-C4-O5 -105°; C3-C4-C6-C7 175°; C9-C10-C11-C12 -59°; C2-C3-C16-C17 -52°	0.46
4	C2-C3-C4-O5 -125°; C3-C4-C6-C7 -171°; C9-C10-C11-C12 -120°; C2-C3-C16-C17 -70°	0.62
5	C2-C3-C4-O5 -101°; C3-C4-C6-C7 -9°; C9-C10-C11-C12 -119°; C2-C3-C16-C17 -176°	0.76

**C#C[C@H](C(=O)c1ccncc1)S(=O)(=O)[C@H]1CNC[C@@H](C)C[C@H]1OC**

conformer	shape	ΔE (kJ/mol)
1	C2-C3-C4-O5 -38°; C3-C4-C6-C7 -164°; C2-C3-S12-O13 177°; C3-S12-C15-C16 101°; C21-C22-O23-C24 -85°	0.00
2	C2-C3-C4-O5 -45°; C3-C4-C6-C7 -161°; C2-C3-S12-O13 -165°; C3-S12-C15-C16 171°; C21-C22-O23-C24 -95°	5.75
3	C2-C3-C4-O5 -29°; C3-C4-C6-C7 176°; C2-C3-S12-O13 47°; C3-S12-C15-C16 -179°; C21-C22-O23-C24 -153°	6.74
4	C2-C3-C4-O5 -146°; C3-C4-C6-C7 -154°; C2-C3-S12-O13 -161°; C3-S12-C15-C16 -178°; C21-C22-O23-C24 -64°	11.52
5	C2-C3-C4-O5 -33°; C3-C4-C6-C7 -172°; C2-C3-S12-O13 179°; C3-S12-C15-C16 95°; C21-C22-O23-C24 -160°	11.64